Dissociation curves (calculated, isolated molecules, molecules kept rigid in the shapes that they have in contact, zero with the same shapes far apart, ±0.004 eV)

**C=C[C@@H](C)Br and CC(C)=O, Br···C**

distance (Å): interaction energy (eV)
3.15: -0.122
3.35: -0.210
3.55: -0.230
3.75: -0.218
3.95: -0.194
4.25: -0.154
4.55: -0.119
5.05: -0.077
5.55: -0.051
6.55: -0.025
7.55: -0.014
9.55: -0.006

**CN(C)C and CC(=O)O, N···H**

1.28: -0.160
1.48: -0.566
1.68: -0.652
1.88: -0.608
2.08: -0.520
2.38: -0.382
2.68: -0.269
3.18: -0.148
3.68: -0.084
4.68: -0.031
5.68: -0.013
7.68: -0.003

**CC#C[C@@H](C)Cl and Fc1ccccc1, Cl···C**

3.46: -0.157
3.66: -0.192
3.86: -0.201
4.06: -0.194
4.26: -0.181
4.56: -0.156
4.86: -0.131
5.36: -0.097
5.86: -0.071
6.86: -0.034
7.86: -0.015
9.86: -0.004

**O=C/C=C/CBr and c1ccsc1, Br···S**

3.79: -0.144
3.99: -0.205
4.19: -0.219
4.39: -0.210
4.59: -0.191
4.89: -0.156
5.19: -0.123
5.69: -0.081
6.19: -0.053
7.19: -0.025
8.19: -0.012
10.19: -0.004

**OC/C=C/P and Cc1ccccc1, P···C**

3.60: -0.139
3.80: -0.236
4.00: -0.258
4.20: -0.244
4.40: -0.216
4.70: -0.170
5.00: -0.129
5.50: -0.080
6.00: -0.051
7.00: -0.022
8.00: -0.011
10.00: -0.004

**CSSCO and c1ccncc1, H···N**

1.45: -0.166
1.65: -0.412
1.85: -0.466
2.05: -0.438
2.25: -0.381
2.55: -0.289
2.85: -0.213
3.35: -0.129
3.85: -0.080
4.85: -0.036
5.85: -0.018
7.85: -0.007